Computed reaction enthalpies from bond strengths (gas phase, 298.15 K, bond dissociation enthalpies in kJ/mol, ±1.8 kJ/mol)

c1cncnc1 + S → Sc1ccncn1 + [H][H]: ΔH 34.9 kJ/mol
  broken: C-H in c1cncnc1 446.1, S-H in S 380.5
  formed: C-S in Sc1ccncn1 356.3, H-H in [H][H] 435.4